A distorted molecule: calculated positions (Å) and forces (eV/Å, ±0.009); atoms in the order of the SMILES, hydrogens last

CN(C[S@@](C)=O)C(=O)CB(O)O

Energy above the relaxed shape: 6.746 eV

24
positions, forces
C 0.402 -1.003 1.651 6.834 -6.201 -0.385
N 0.864 -0.565 0.378 -0.551 -0.658 3.494
C 2.096 -0.042 0.314 5.173 1.733 -0.145
S 2.344 1.657 1.124 3.445 -1.500 -1.470
C 1.173 2.407 0.094 -5.691 3.400 12.788
O 2.097 1.575 2.572 -1.453 0.279 0.030
C 0.087 -0.454 -0.644 -10.198 -6.981 11.176
O 0.326 -0.087 -1.633 5.240 6.573 -15.577
C -1.428 -1.091 -0.479 1.192 1.098 1.231
B -2.427 -0.822 -1.704 -3.998 -7.346 15.140
O -1.990 -0.305 -2.625 3.367 7.233 -14.421
O -3.752 -1.233 -1.384 2.368 0.429 0.018
H -0.046 -1.978 1.683 -0.307 -0.563 -0.865
H 1.391 -1.242 2.402 -2.197 0.755 -2.327
H -0.101 -0.516 2.281 -4.222 5.307 3.894
H 2.428 0.197 -0.783 -0.466 -0.821 2.053
H 2.828 -0.671 0.932 -0.707 0.774 -1.288
H 0.112 2.032 0.555 2.004 0.466 -1.673
H 1.057 3.558 0.592 0.653 -2.759 -1.653
H 1.220 2.445 -0.831 0.933 -0.152 -8.563
H -1.921 -0.792 0.450 0.149 0.312 0.036
H -1.263 -2.121 -0.280 0.102 -1.240 -0.129
H -1.114 0.039 -2.766 0.521 -0.295 0.549
H -4.107 -1.059 -2.218 -2.191 0.160 -1.913